## Torsional profiles (computed, isolated molecules, the rest relaxed at each angle, atoms numbered as in the SMILES, hydrogens last, machine-learned potential, ±0.1 kcal/mol)

### O=C=NCc1ccc(F)cc1

C2-N3-C4-C5 angle (degrees)  relative energy (kcal/mol)
0                            0.0
15                           0.0
30                           0.1
45                           0.2
60                           0.3
75                           0.5
90                           0.7
105                          0.9
120                          1.0
135                          1.1
150                          1.2
165                          1.2
180                          1.3
195                          1.2
210                          1.2
225                          1.1
240                          1.0
255                          0.9
270                          0.7
285                          0.5
300                          0.3
315                          0.2
330                          0.1
345                          0.0

### CC=C=Cc1ccccc1

C3-C4-C5-C6 angle (degrees)  relative energy (kcal/mol)
0                            0.0
15                           0.2
30                           0.8
45                           1.8
60                           3.0
75                           4.1
90                           4.6
105                          4.1
120                          3.1
135                          1.8
150                          0.8
165                          0.2
180                          0.0
195                          0.2
210                          0.8
225                          1.8
240                          3.1
255                          4.1
270                          4.6
285                          4.1
300                          3.0
315                          1.8
330                          0.8
345                          0.2

### C=Cc1cccc([N+](=O)[O-])c1

C6-C7-N8-O9 angle (degrees)  relative energy (kcal/mol)
0                            0.0
15                           0.2
30                           0.9
45                           2.1
60                           3.6
75                           4.9
90                           5.4
105                          4.9
120                          3.6
135                          2.1
150                          0.9
165                          0.2
180                          0.0
195                          0.2
210                          0.9
225                          2.1
240                          3.6
255                          4.9
270                          5.4
285                          4.9
300                          3.6
315                          2.1
330                          0.9
345                          0.2

### C1=CC[C@@H]([C@@H]2CO2)CC1

C3-C4-C5-C6 angle (degrees)  relative energy (kcal/mol)
0                            2.1
15                           1.5
30                           1.2
45                           1.2
60                           2.0
75                           3.2
90                           3.9
105                          3.1
120                          1.9
135                          1.1
150                          1.1
165                          1.4
180                          2.1
195                          3.0
210                          3.5
225                          2.7
240                          1.3
255                          0.2
270                          0.0
285                          0.6
300                          1.8
315                          3.1
330                          3.6
345                          3.0

### O[C@@H]1C=CC1

H6-O1-C2-C3 angle (degrees)  relative energy (kcal/mol)
0                            1.4
15                           0.8
30                           0.2
45                           0.0
60                           0.2
75                           0.9
90                           1.7
105                          2.3
120                          2.5
135                          2.2
150                          1.7
165                          1.2
180                          1.0
195                          1.1
210                          1.4
225                          1.6
240                          1.7
255                          1.5
270                          1.3
285                          1.2
300                          1.4
315                          1.7
330                          1.9
345                          1.8

### dimethyl disulfide, CSSC

C1-S2-S3-C4 angle (degrees)  relative energy (kcal/mol)
0                            11.0
15                           9.7
30                           6.9
45                           3.8
60                           1.5
75                           0.2
90                           0.0
105                          0.8
120                          2.2
135                          3.8
150                          5.0
165                          5.6
180                          5.8
195                          5.6
210                          5.0
225                          3.8
240                          2.2
255                          0.8
270                          0.0
285                          0.2
300                          1.5
315                          3.8
330                          6.9
345                          9.7